Calculated electron affinities of radicals (gas phase, 298.15 K, from a machine-learned potential, ±2 kJ/mol)

| radical | anion | electron affinity (kJ/mol) |
| --- | --- | --- |
| CCc1ccc2ccc(C[O])nc2c1 | CCc1ccc2ccc(C[O-])nc2c1 | 217.5 |